**Vibrations of CC(=O)Oc1cccc(NCC#N)c1, C10H10N2O2, calculated (isolated molecules, harmonic)**

Vibrational wavenumbers, cm⁻¹: 28, 42, 55, 70, 92, 101, 178, 213, 257, 274, 325, 348, 386, 435, 453, 500, 537, 570, 594, 617, 638, 684, 696, 750, 792, 852, 879, 897, 916, 956, 981, 1014, 1024, 1048, 1071, 1096, 1133, 1179, 1208, 1251, 1271, 1309, 1330, 1358, 1381, 1409, 1472, 1480, 1487, 1490, 1516, 1550, 1650, 1663, 1819, 2287, 3068, 3076, 3126, 3143, 3179, 3184, 3201, 3221, 3235, 3605
Zero-point energy: 116.7 kcal/mol
Entropy at 298.15 K (vibrations below 60 cm^-1 counted as 60): 487.8 J/(mol K)
Rotational constants (GHz): 0.909, 0.490, 0.369